**Calculated conformers of CP(C)c1[nH]nc(S(=O)(=O)N[C@@H]2C[C@@H]2N)c1OC(=O)n1ncnn1 (isolated molecules, atoms numbered as in the SMILES, hydrogens last, ±0.1 kcal/mol)**

| conformer | shape | energy above the lowest (kcal/mol) |
| --- | --- | --- |
| 1 | C1-P2-C4-N5 125°; N6-C7-S8-O9 -169°; C7-S8-N11-C12 -73°; S8-N11-C12-C13 173°; C13-C14-N15-H37 -159° | 0.00 |
| 2 | C1-P2-C4-N5 129°; N6-C7-S8-O9 -29°; C7-S8-N11-C12 -69°; S8-N11-C12-C13 163°; C13-C14-N15-H37 -33°; hydrogen bond N11-H···O19 2.23 Å | 1.06 |
| 3 | C1-P2-C4-N5 -118°; N6-C7-S8-O9 163°; C7-S8-N11-C12 68°; S8-N11-C12-C13 156°; C13-C14-N15-H37 -26°; hydrogen bond N11-H···O19 2.19 Å | 1.28 |
| 4 | C1-P2-C4-N5 7°; N6-C7-S8-O9 14°; C7-S8-N11-C12 66°; S8-N11-C12-C13 -84°; C13-C14-N15-H37 74° | 3.36 |
| 5 | C1-P2-C4-N5 7°; N6-C7-S8-O9 -161°; C7-S8-N11-C12 -63°; S8-N11-C12-C13 170°; C13-C14-N15-H37 -162° | 3.70 |